## Computed reaction enthalpies from bond strengths (gas phase, 298.15 K, bond dissociation enthalpies in kcal/mol, ±0.5 kcal/mol)

CC(C)C1=NNCC1 + OO (hydrogen peroxide) → O (water) + CC(C)(O)C1=NNCC1
Broken: H-C in CC(C)C1=NNCC1 81.0, O-O in OO (hydrogen peroxide) 50.1
Formed: H-O in O (water) 118.6, C-O in CC(C)(O)C1=NNCC1 80.8
ΔH = 131.1 - 199.4 = -68.3 kcal/mol